A distorted molecule: computed positions (Å), relaxed positions (Å), forces (meV/Å, ±9) and work on the way back, half of force times distance (meV); atoms in the order of the SMILES, hydrogens last

C=C[C@H](N/C=C\Br)[C@@H]1CO1

| atom | x (Å) | y (Å) | z (Å) | x0 (Å) | y0 (Å) | z0 (Å) | Fx (meV/Å) | Fy (meV/Å) | Fz (meV/Å) | work (meV) |
| --- | --- | --- | --- | --- | --- | --- | --- | --- | --- | --- |
| C1 | -0.118 | -2.581 | 0.185 | -0.142 | -2.737 | 0.140 | -15077 | -28085 | -547 | 2384 |
| C2 | 0.485 | -1.673 | 0.178 | 0.487 | -1.564 | 0.102 | 15592 | 24178 | -1415 | 1387 |
| C3 | -0.211 | -0.385 | 0.635 | -0.126 | -0.275 | 0.579 | 7747 | 2733 | -2884 | 560 |
| N4 | -0.404 | 0.633 | -0.472 | -0.249 | 0.709 | -0.482 | 12400 | 4152 | 8526 | 1076 |
| C5 | -1.015 | 0.391 | -1.462 | -1.115 | 0.442 | -1.519 | -6263 | 341 | -13444 | 705 |
| C6 | -0.951 | 0.986 | -2.833 | -1.048 | 0.931 | -2.760 | -1164 | -4492 | 7975 | 471 |
| Br7 | 0.260 | 2.069 | -3.355 | 0.373 | 2.046 | -3.297 | 3598 | 3108 | -1329 | 129 |
| C8 | 0.657 | 0.228 | 1.725 | 0.699 | 0.309 | 1.702 | 624 | 4060 | -1849 | 199 |
| C9 | 0.771 | 1.724 | 1.987 | 0.761 | 1.741 | 1.972 | -937 | -1275 | -2900 | 16 |
| O10 | 1.842 | 1.011 | 1.176 | 1.836 | 1.070 | 1.293 | -2430 | -43 | 2080 | 128 |
| H11 | -1.205 | -2.797 | 0.530 | -1.146 | -2.820 | 0.538 | 1876 | 954 | -466 | 43 |
| H12 | 0.314 | -3.683 | -0.188 | 0.324 | -3.641 | -0.222 | -968 | 2816 | 849 | 40 |
| H13 | 1.616 | -1.532 | -0.303 | 1.489 | -1.489 | -0.304 | -3057 | -271 | 1567 | 188 |
| H14 | -1.102 | -0.392 | 0.956 | -1.127 | -0.486 | 0.968 | -6772 | -1637 | 2702 | 178 |
| H15 | 0.660 | 1.184 | -0.787 | 0.637 | 1.108 | -0.763 | -3637 | -1855 | 1661 | 132 |
| H16 | -1.886 | -0.153 | -1.267 | -1.954 | -0.197 | -1.272 | -1542 | -1277 | -457 | 82 |
| H17 | -1.731 | 0.733 | -3.400 | -1.789 | 0.740 | -3.515 | -2622 | -775 | -2339 | 208 |
| H18 | 0.835 | -0.363 | 2.563 | 0.898 | -0.381 | 2.516 | 669 | -1174 | 1039 | 7 |
| H19 | 1.025 | 2.071 | 2.953 | 1.003 | 2.078 | 2.971 | 723 | -8 | 837 | 0 |
| H20 | 0.099 | 2.478 | 1.442 | 0.189 | 2.417 | 1.351 | 1241 | -1449 | 394 | 82 |

Sum of the work: 8013 meV. Energy above the relaxed shape: 7511 meV